# Enthalpies of isomers, calculated (gas phase, 298.15 K)

## C8H8FN3O2S (±0.03 eV)

isomer: enthalpy above the lowest of these (eV)
OCCc1nc2c(c(/C(F)=N/O)n1)SC2: 0.000
O=[N+]([O-])c1ccc(NC(=S)NCF)cc1: 0.035

## C12H15NO3 (±0.011 eV)

COCCC(=O)/N=C\c1ccc(OC)cc1: 0.095
COCCC(=O)/N=C/c1ccc(OC)cc1: 0.000